Computed positions (Å), a relaxed molecule. Atoms in the order of the SMILES, hydrogens last

## CO[C@H](F)CO

Bonds of each atom but hydrogen, with their lengths:
C1: O2 1.421, H7 1.085, H8 1.092, H9 1.088
O2: C1 1.421, C3 1.373
C3: O2 1.373, F4 1.386, C5 1.509, H10 1.094
F4: C3 1.386
C5: C3 1.509, O6 1.409, H11 1.086, H12 1.092
O6: C5 1.409, H13 0.959

Angles: C1–O2–C3 114°, O2–C3–F4 110°, O2–C3–C5 108°, F4–C3–C5 109°, C3–C5–O6 111°

C3 [C@H]: H10, F4, C5 anticlockwise seen from O2

atom,x (Å),y (Å),z (Å)
C1,-0.882,1.024,1.425
O2,-0.100,0.008,0.813
C3,-0.269,-0.073,-0.547
F4,-1.529,-0.569,-0.843
C5,0.763,-1.034,-1.085
O6,2.065,-0.553,-0.843
H7,-0.569,1.079,2.462
H8,-0.707,1.986,0.939
H9,-1.941,0.778,1.374
H10,-0.208,0.915,-1.013
H11,0.644,-1.126,-2.161
H12,0.589,-2.009,-0.624
H13,2.145,-0.430,0.105